**Computed conformers (isolated molecules, atoms numbered as in the SMILES, hydrogens last, from a machine-learned potential, ±0.004 eV)**

COC(=O)c1ccc(C(N)=O)nn1

{"conformer": "1", "shape": "C1-O2-C3-O4 0°; O2-C3-C5-C6 180°; C7-C8-C9-N10 179°; C8-C9-N10-H19 179°", "delta_e_ev": 0.000}
{"conformer": "2", "shape": "C1-O2-C3-O4 0°; O2-C3-C5-C6 1°; C7-C8-C9-N10 180°; C8-C9-N10-H19 179°", "delta_e_ev": 0.068}
{"conformer": "3", "shape": "C1-O2-C3-O4 -167°; O2-C3-C5-C6 -148°; C7-C8-C9-N10 -179°; C8-C9-N10-H19 1°", "delta_e_ev": 0.321}

c1nnc2c(n1)[C@H](NC1CCCCC1)CS2

{"conformer": "1", "shape": "C5-C7-N8-C9 139°; C7-N8-C9-C10 -169°; N8 on C9 equatorial", "delta_e_ev": 0.000}
{"conformer": "2", "shape": "C5-C7-N8-C9 -54°; C7-N8-C9-C10 -111°; N8 on C9 equatorial", "delta_e_ev": 0.077}
{"conformer": "3", "shape": "C5-C7-N8-C9 -173°; C7-N8-C9-C10 -67°; N8 on C9 equatorial", "delta_e_ev": 0.096}
{"conformer": "4", "shape": "C5-C7-N8-C9 -59°; C7-N8-C9-C10 -155°; N8 on C9 equatorial", "delta_e_ev": 0.099}
{"conformer": "5", "shape": "C5-C7-N8-C9 82°; C7-N8-C9-C10 -164°; N8 on C9 equatorial", "delta_e_ev": 0.110}

NC(=O)[C@H]1[C@H]2CCCC[C@H]2[C@H]1OCc1cnn[nH]1

{"conformer": "1", "shape": "H19-N1-C2-O3 3°; N1-C2-C4-C5 84°; C10-C11-O12-C13 175°; C11-O12-C13-C14 -157°; O12-C13-C14-C15 -125°; hydrogen bond N18-H···O3 1.98 Å", "delta_e_ev": 0.000}
{"conformer": "2", "shape": "H19-N1-C2-O3 177°; N1-C2-C4-C5 35°; C10-C11-O12-C13 -104°; C11-O12-C13-C14 -70°; O12-C13-C14-C15 159°; hydrogen bond N18-H···O3 1.84 Å", "delta_e_ev": 0.002}
{"conformer": "3", "shape": "H19-N1-C2-O3 2°; N1-C2-C4-C5 39°; C10-C11-O12-C13 -155°; C11-O12-C13-C14 -152°; O12-C13-C14-C15 -103°; hydrogen bond N18-H···O3 1.96 Å", "delta_e_ev": 0.038}
{"conformer": "4", "shape": "H19-N1-C2-O3 -5°; N1-C2-C4-C5 -118°; C10-C11-O12-C13 -169°; C11-O12-C13-C14 178°; O12-C13-C14-C15 148°; hydrogen bond N1-H···O12 2.00 Å", "delta_e_ev": 0.075}
{"conformer": "5", "shape": "H19-N1-C2-O3 -176°; N1-C2-C4-C5 94°; C10-C11-O12-C13 -57°; C11-O12-C13-C14 143°; O12-C13-C14-C15 164°; hydrogen bond N18-H···O3 2.01 Å", "delta_e_ev": 0.075}

NC(=O)[C@H]1[C@H]2CCCC[C@@H]2[C@H]1OCc1cnn[nH]1

{"conformer": "1", "shape": "H19-N1-C2-O3 -1°; N1-C2-C4-C5 2°; C10-C11-O12-C13 -174°; C11-O12-C13-C14 -157°; O12-C13-C14-C15 -108°; C4 on C5 equatorial; C11 on C10 equatorial; hydrogen bond N18-H···O3 1.95 Å", "delta_e_ev": 0.000}
{"conformer": "2", "shape": "H19-N1-C2-O3 -6°; N1-C2-C4-C5 143°; C10-C11-O12-C13 -47°; C11-O12-C13-C14 135°; O12-C13-C14-C15 142°; C4 on C5 equatorial; C11 on C10 equatorial; hydrogen bond N18-H···O3 1.92 Å", "delta_e_ev": 0.009}
{"conformer": "3", "shape": "H19-N1-C2-O3 176°; N1-C2-C4-C5 122°; C10-C11-O12-C13 167°; C11-O12-C13-C14 -148°; O12-C13-C14-C15 -139°; C4 on C5 equatorial; C11 on C10 equatorial; hydrogen bond N18-H···O3 2.01 Å", "delta_e_ev": 0.036}